**Reaction thermochemistry (computed, gas phase, 298.15 K, ±0.6 kcal/mol)**

reaction,reaction enthalpy (kcal/mol),Gibbs energy of reaction (kcal/mol),log10 K
N#CC(N)C[SiH3] + ClCl = N#CC(N)(Cl)C[SiH3] + Cl,-30.0,-28.8,21.1
CC(C)C1CC(N)CO1 + C = CC + CCC1CC(N)CO1,4.1,3.3,-2.4